**Calculated electron affinities of radicals (gas phase, 298.15 K, from a machine-learned potential, ±0.02 eV)**

radical: anion, electron affinity (eV)
CP(C)(=O)C=CC([O])=O: CP(C)(=O)C=CC(=O)[O-], 3.990
CP(C)(=O)C=CC[O]: CP(C)(=O)C=CC[O-], 2.391